Calculated bond dissociation enthalpy by substituent (isolated molecules, 298.15 K, ±0.03 eV):

substituent: molecule, product, bond dissociation enthalpy (eV)
- isopropyl: CC(C)N1CCC(Cc2ccccc2)CC1, CC(C)N1[CH]CC(Cc2ccccc2)CC1 + [H], 3.948
- ethyl: CCN1CCC(Cc2ccccc2)CC1, CCN1[CH]CC(Cc2ccccc2)CC1 + [H], 3.988
- dimethylamino: CN(C)N1CCC(Cc2ccccc2)CC1, CN(C)N1[CH]CC(Cc2ccccc2)CC1 + [H], 3.994
- methyl: CN1CCC(Cc2ccccc2)CC1, CN1[CH]CC(Cc2ccccc2)CC1 + [H], 3.997
- aminomethyl: NCN1CCC(Cc2ccccc2)CC1, NCN1[CH]CC(Cc2ccccc2)CC1 + [H], 3.997
- methoxycarbonyl: COC(=O)N1CCC(Cc2ccccc2)CC1, COC(=O)N1[CH]CC(Cc2ccccc2)CC1 + [H], 4.050
- acetyl: CC(=O)N1CCC(Cc2ccccc2)CC1, CC(=O)N1[CH]CC(Cc2ccccc2)CC1 + [H], 4.055
- ethynyl: C#CN1CCC(Cc2ccccc2)CC1, C#CN1[CH]CC(Cc2ccccc2)CC1 + [H], 4.055
- mercapto: SN1CCC(Cc2ccccc2)CC1, SN1[CH]CC(Cc2ccccc2)CC1 + [H], 4.069
- methoxy: CON1CCC(Cc2ccccc2)CC1, CON1[CH]CC(Cc2ccccc2)CC1 + [H], 4.070
- acetamido: CC(=O)NN1CCC(Cc2ccccc2)CC1, CC(=O)NN1[CH]CC(Cc2ccccc2)CC1 + [H], 4.076
- carbamoyl: NC(=O)N1CCC(Cc2ccccc2)CC1, NC(=O)N1[CH]CC(Cc2ccccc2)CC1 + [H], 4.080
- carboxy: O=C(O)N1CCC(Cc2ccccc2)CC1, O=C(O)N1[CH]CC(Cc2ccccc2)CC1 + [H], 4.086
- methylsulfonyl: CS(=O)(=O)N1CCC(Cc2ccccc2)CC1, CS(=O)(=O)N1[CH]CC(Cc2ccccc2)CC1 + [H], 4.099
- formyl: O=CN1CCC(Cc2ccccc2)CC1, O=CN1[CH]CC(Cc2ccccc2)CC1 + [H], 4.105
- cyano: N#CN1CCC(Cc2ccccc2)CC1, N#CN1[CH]CC(Cc2ccccc2)CC1 + [H], 4.110
- vinyl: C=CN1CCC(Cc2ccccc2)CC1, C=CN1[CH]CC(Cc2ccccc2)CC1 + [H], 4.124
- trifluoromethyl: FC(F)(F)N1CCC(Cc2ccccc2)CC1, FC(F)(F)N1[CH]CC(Cc2ccccc2)CC1 + [H], 4.128
- hydroxy: ON1CCC(Cc2ccccc2)CC1, ON1[CH]CC(Cc2ccccc2)CC1 + [H], 4.132
- fluoro: FN1CCC(Cc2ccccc2)CC1, FN1[CH]CC(Cc2ccccc2)CC1 + [H], 4.170

- phenyl: NCCCCCc1ccccc1, [CH2]CCCN + [CH2]c1ccccc1, 3.355
- ethynyl: C#CCCCCCN, C#C[CH2] + [CH2]CCCN, 3.410
- amino: NCCCCCN, [CH2]N + [CH2]CCCN, 3.549
- mercapto: NCCCCCS, [CH2]CCCN + [CH2]S, 3.605
- acetamido: CC(=O)NCCCCCN, [CH2]NC(C)=O + [CH2]CCCN, 3.616
- cyano: N#CCCCCCN, [CH2]C#N + [CH2]CCCN, 3.626
- acetyl: CC(=O)CCCCCN, [CH2]C(C)=O + [CH2]CCCN, 3.680
- nitroamino: NCCCCCN[N+](=O)[O-], [CH2]CCCN + [CH2]N[N+](=O)[O-], 3.713
- methoxycarbonyl: COC(=O)CCCCCN, [CH2]C(=O)OC + [CH2]CCCN, 3.737
- carboxy: NCCCCCC(=O)O, [CH2]CCCN + [CH2]C(=O)O, 3.739
- cyclopropyl: NCCCCCC1CC1, [CH2]CCCN + [CH2]C1CC1, 3.742
- tert-butyl: CC(C)(C)CCCCCN, [CH2]C(C)(C)C + [CH2]CCCN, 3.839
- ethyl: CCCCCCCN, [CH2]CC + [CH2]CCCN, 3.854
- benzyl: NCCCCCCc1ccccc1, [CH2]CCCN + [CH2]Cc1ccccc1, 3.875
- bromo: NCCCCCBr, [CH2]CCCN + [CH2]Br, 3.896
- dimethoxyphosphoryl: COP(=O)(CCCCCN)OC, [CH2]P(=O)(OC)OC + [CH2]CCCN, 3.903
- hydroxymethyl: NCCCCCCO, [CH2]CCCN + [CH2]CO, 3.968
- fluoro: NCCCCCF, [CH2]CCCN + [CH2]F, 3.986
- trifluoromethyl: NCCCCCC(F)(F)F, [CH2]CCCN + [CH2]C(F)(F)F, 4.036
- sulfooxy: NCCCCCOS(=O)(=O)O, [CH2]CCCN + [CH2]OS(=O)(=O)O, 4.267

- 4-(trifluoromethyl)phenyl: CS(=O)(=O)OCc1ccc(C(F)(F)F)cc1, CS(=O)(=O)O[CH]c1ccc(C(F)(F)F)cc1 + [H], 3.794
- 2-furyl: CS(=O)(=O)OCc1ccco1, CS(=O)(=O)O[CH]c1ccco1 + [H], 3.806
- 4-chlorophenyl: CS(=O)(=O)OCc1ccc(Cl)cc1, CS(=O)(=O)O[CH]c1ccc(Cl)cc1 + [H], 3.806
- 4-methylphenyl: Cc1ccc(COS(C)(=O)=O)cc1, Cc1ccc([CH]OS(C)(=O)=O)cc1 + [H], 3.823
- 4-methoxyphenyl: COc1ccc(COS(C)(=O)=O)cc1, COc1ccc([CH]OS(C)(=O)=O)cc1 + [H], 3.904
- formyl: CS(=O)(=O)OCC=O, CS(=O)(=O)O[CH]C=O + [H], 3.947
- carbamoyl: CS(=O)(=O)OCC(N)=O, CS(=O)(=O)O[CH]C(N)=O + [H], 4.100
- dimethylamino: CN(C)COS(C)(=O)=O, CN(C)[CH]OS(C)(=O)=O + [H], 4.154
- oxiranyl: CS(=O)(=O)OCC1CO1, CS(=O)(=O)O[CH]C1CO1 + [H], 4.154
- dimethylphosphino: CP(C)COS(C)(=O)=O, CP(C)[CH]OS(C)(=O)=O + [H], 4.167
- mercapto: CS(=O)(=O)OCS, CS(=O)(=O)O[CH]S + [H], 4.169
- bromo: CS(=O)(=O)OCBr, CS(=O)(=O)O[CH]Br + [H], 4.197
- benzyl: CS(=O)(=O)OCCc1ccccc1, CS(=O)(=O)O[CH]Cc1ccccc1 + [H], 4.276
- 2-oxopropyl: CC(=O)CCOS(C)(=O)=O, CC(=O)C[CH]OS(C)(=O)=O + [H], 4.291
- carboxymethyl: CS(=O)(=O)OCCC(=O)O, CS(=O)(=O)O[CH]CC(=O)O + [H], 4.298
- methylsulfonyl: CS(=O)(=O)COS(C)(=O)=O, CS(=O)(=O)[CH]OS(C)(=O)=O + [H], 4.310
- phenoxy: CS(=O)(=O)OCOc1ccccc1, CS(=O)(=O)O[CH]Oc1ccccc1 + [H], 4.355
- trifluoromethyl: CS(=O)(=O)OCC(F)(F)F, CS(=O)(=O)O[CH]C(F)(F)F + [H], 4.375
- hydroxymethyl: CS(=O)(=O)OCCO, CS(=O)(=O)O[CH]CO + [H], 4.376
- difluoromethyl: CS(=O)(=O)OCC(F)F, CS(=O)(=O)O[CH]C(F)F + [H], 4.403